Calculated conformers (gas phase, atoms numbered as in the SMILES, hydrogens last, ±0.4 kJ/mol)

**O=C[C@H]1CCC=C[C@@H]1CCl**

conformer: shape | ΔE (kJ/mol)
1: O1-C2-C3-C4 -118°; C7-C8-C9-Cl10 -64° | 0.00
2: O1-C2-C3-C4 14°; C7-C8-C9-Cl10 171° | 1.46
3: O1-C2-C3-C4 -118°; C7-C8-C9-Cl10 64° | 3.61
4: O1-C2-C3-C4 91°; C7-C8-C9-Cl10 172° | 7.94
5: O1-C2-C3-C4 -12°; C7-C8-C9-Cl10 -66° | 9.20

**O=Cc1ccc(/N=C(\F)c2ccc[nH]2)cc1**

1: O1-C2-C3-C4 0°; C5-C6-N7-C8 -51°; N7-C8-C10-C11 179° | 0.00
2: O1-C2-C3-C4 180°; C5-C6-N7-C8 132°; N7-C8-C10-C11 -2° | 8.44

**COc1ccc(CC[C@H](O)Br)cc1**

1: C1-O2-C3-C4 179°; C5-C6-C7-C8 -72°; C6-C7-C8-C9 -59°; C7-C8-C9-O10 68°; C8-C9-O10-H24 -47° | 0.00
2: C1-O2-C3-C4 180°; C5-C6-C7-C8 -105°; C6-C7-C8-C9 57°; C7-C8-C9-O10 -175°; C8-C9-O10-H24 176° | 1.60
3: C1-O2-C3-C4 0°; C5-C6-C7-C8 103°; C6-C7-C8-C9 -60°; C7-C8-C9-O10 -62°; C8-C9-O10-H24 177° | 2.37
4: C1-O2-C3-C4 -180°; C5-C6-C7-C8 -84°; C6-C7-C8-C9 178°; C7-C8-C9-O10 55°; C8-C9-O10-H24 177° | 5.69
5: C1-O2-C3-C4 -1°; C5-C6-C7-C8 -92°; C6-C7-C8-C9 179°; C7-C8-C9-O10 55°; C8-C9-O10-H24 177° | 5.69

**C=C[C@H](CF)OC(=O)CSC**

1: C1-C2-C3-C4 -126°; C2-C3-C4-F5 175°; C2-C3-O6-C7 -84°; C3-O6-C7-O8 -5°; O6-C7-C9-S10 -89° | 0.00
2: C1-C2-C3-C4 -116°; C2-C3-C4-F5 -54°; C2-C3-O6-C7 -157°; C3-O6-C7-O8 -3°; O6-C7-C9-S10 -94° | 2.52
3: C1-C2-C3-C4 -116°; C2-C3-C4-F5 -52°; C2-C3-O6-C7 -157°; C3-O6-C7-O8 3°; O6-C7-C9-S10 93° | 2.59
4: C1-C2-C3-C4 -112°; C2-C3-C4-F5 179°; C2-C3-O6-C7 -140°; C3-O6-C7-O8 8°; O6-C7-C9-S10 77° | 3.08
5: C1-C2-C3-C4 126°; C2-C3-C4-F5 61°; C2-C3-O6-C7 -149°; C3-O6-C7-O8 -4°; O6-C7-C9-S10 -88° | 3.61

**CC[C@H]1CC[C@@]23CCCO[C@]2(CCO)CCC[C@H]13**

1: C1-C2-C3-C4 -180°; O10-C11-C12-C13 -61°; C11-C12-C13-O14 62°; C12-C13-O14-H39 -36°; hydrogen bond O14-H···O10 1.91 Å | 0.00
2: C1-C2-C3-C4 -178°; O10-C11-C12-C13 -59°; C11-C12-C13-O14 64°; C12-C13-O14-H39 -43°; hydrogen bond O14-H···O10 1.93 Å | 3.24
3: C1-C2-C3-C4 -64°; O10-C11-C12-C13 -58°; C11-C12-C13-O14 65°; C12-C13-O14-H39 -45°; hydrogen bond O14-H···O10 1.94 Å | 4.42
4: C1-C2-C3-C4 -179°; O10-C11-C12-C13 -57°; C11-C12-C13-O14 173°; C12-C13-O14-H39 -180° | 14.69
5: C1-C2-C3-C4 -64°; O10-C11-C12-C13 -57°; C11-C12-C13-O14 178°; C12-C13-O14-H39 -62° | 16.80

**OCC1CCN(Cl)CC1**

1: H10-O1-C2-C3 177°; O1-C2-C3-C4 175°; C2 on C3 equatorial; Cl7 on N6 axial | 0.00
2: H10-O1-C2-C3 72°; O1-C2-C3-C4 175°; C2 on C3 equatorial; Cl7 on N6 axial | 1.11
3: H10-O1-C2-C3 179°; O1-C2-C3-C4 -62°; C2 on C3 equatorial; Cl7 on N6 axial | 2.95
4: H10-O1-C2-C3 -68°; O1-C2-C3-C4 -58°; C2 on C3 equatorial; Cl7 on N6 axial | 2.99
5: H10-O1-C2-C3 178°; O1-C2-C3-C4 -178°; C2 on C3 axial; Cl7 on N6 axial | 7.71